Acidities, calculated (gas phase, 298.15 K, machine-learned potential, ±0.02 eV):

COCCC(C)S:

ion formed	atom	deprotonation enthalpy (eV)
COCCC(C)[S-]	S	15.201

NC(=O)N(CCO)C(=O)O:

ion formed	atom	deprotonation enthalpy (eV)
NC(=O)N(CCO)C(=O)[O-]	O	13.980
[NH-]C(=O)N(CCO)C(=O)O	N	14.301

CC(=O)ON=CCCO:

ion formed	atom	deprotonation enthalpy (eV)
[CH2-]C(=O)ON=CCCO	C	15.747
CC(=O)ON=CCC[O-]	O	15.795

N#CN1CC(c2ccccc2)CC1=O:

ion formed	atom	deprotonation enthalpy (eV)
N#CN1CC(c2ccccc2)[CH-]C1=O	C	15.188